Conformers, computed (gas phase, atoms numbered as in the SMILES, hydrogens last, from a machine-learned potential, ±0.4 kJ/mol)

C=C(C)/N=C\C=C\[S@](C)=O:

conformer: shape, energy above the lowest (kJ/mol)
1: C1-C2-N4-C5 -69°; N4-C5-C6-C7 177°; C6-C7-S8-C9 117°, 0.0
2: C1-C2-N4-C5 68°; N4-C5-C6-C7 -176°; C6-C7-S8-C9 -115°, 7.2
3: C1-C2-N4-C5 65°; N4-C5-C6-C7 -174°; C6-C7-S8-C9 -112°, 7.4
4: C1-C2-N4-C5 69°; N4-C5-C6-C7 -179°; C6-C7-S8-C9 -120°, 7.4

CCc1cc(Cc2ccccc2)n[nH]1:

1: C1-C2-C3-C4 -110°; C4-C5-C6-C7 -66°; C5-C6-C7-C8 -58°, 0.0
2: C1-C2-C3-C4 98°; C4-C5-C6-C7 -56°; C5-C6-C7-C8 -67°, 0.0
3: C1-C2-C3-C4 100°; C4-C5-C6-C7 53°; C5-C6-C7-C8 -113°, 0.2
4: C1-C2-C3-C4 103°; C4-C5-C6-C7 52°; C5-C6-C7-C8 -137°, 0.5
5: C1-C2-C3-C4 71°; C4-C5-C6-C7 58°; C5-C6-C7-C8 67°, 0.5

CC(C)c1c[nH]c(/C=N\c2ccc(NO)cc2)n1:

1: C1-C2-C4-C5 5°; N6-C7-C8-N9 0°; C8-N9-C10-C11 90°; C12-C13-N14-O15 28°; C13-N14-O15-H32 -125°, 0.0
2: C1-C2-C4-C5 5°; N6-C7-C8-N9 -2°; C8-N9-C10-C11 -88°; C12-C13-N14-O15 -156°; C13-N14-O15-H32 -125°, 0.0
3: C1-C2-C4-C5 -121°; N6-C7-C8-N9 -1°; C8-N9-C10-C11 97°; C12-C13-N14-O15 -153°; C13-N14-O15-H32 -124°, 0.2
4: C1-C2-C4-C5 -115°; N6-C7-C8-N9 4°; C8-N9-C10-C11 -91°; C12-C13-N14-O15 31°; C13-N14-O15-H32 -124°, 0.2
5: C1-C2-C4-C5 -120°; N6-C7-C8-N9 -1°; C8-N9-C10-C11 -89°; C12-C13-N14-O15 -28°; C13-N14-O15-H32 125°, 0.3